**Electron affinities of radicals (computed, isolated molecules, 298.15 K, machine-learned potential, ±2 kJ/mol)**

radical: anion | electron affinity (kJ/mol)
- [NH]Cc1ccc(C2CC2)cn1: [NH-]Cc1ccc(C2CC2)cn1 | 99
- COC[C](OC)C(=O)NCC(C)=O: COC[C-](OC)C(=O)NCC(C)=O | 162
- COCC(OC)C(=O)N[CH]C(C)=O: COCC(OC)C(=O)N[CH-]C(C)=O | 176
- [CH2]C(=O)c1c[nH]c2cc(NC(C)=O)ccc12: [CH2-]C(=O)c1c[nH]c2cc(NC(C)=O)ccc12 | 183
- [CH2]C(=O)Nc1ccc2c(C(C)=O)c[nH]c2c1: [CH2-]C(=O)Nc1ccc2c(C(C)=O)c[nH]c2c1 | 194
- [CH2]C(=O)CNC(=O)C(COC)OC: [CH2-]C(=O)CNC(=O)C(COC)OC | 231
- CC(=O)[N]c1ccc2c(C(C)=O)c[nH]c2c1: CC(=O)[N-]c1ccc2c(C(C)=O)c[nH]c2c1 | 266
- O=C(NC(F)F)c1cnc2c(n1)C(B(O)O)(S(=O)(=O)[CH]Cl)CCC2: O=C(NC(F)F)c1cnc2c(n1)C(B(O)O)(S(=O)(=O)[CH-]Cl)CCC2 | 291
- CC(=O)Nc1ccc2c(c1)[N]C=C2C(C)=O: CC(=O)Nc1ccc2c(C(C)=O)c[n-]c2c1 | 311
- COCC(OC)C(=O)[N]CC(C)=O: COCC(OC)C(=O)[N-]CC(C)=O | 327
- CC(C)N1C(=O)[CH]C(=O)NC1=O: CC(C)n1c(=O)[cH-]c(=O)[nH]c1=O | 328
- [O]B(O)C1(S(=O)(=O)CCl)CCCc2ncc(C(=O)NC(F)F)nc21: O=C(NC(F)F)c1cnc2c(n1)C(B([O-])O)(S(=O)(=O)CCl)CCC2 | 395
- O=C([N]C(F)F)c1cnc2c(n1)C(B(O)O)(S(=O)(=O)CCl)CCC2: O=C([N-]C(F)F)c1cnc2c(n1)C(B(O)O)(S(=O)(=O)CCl)CCC2 | 399
- CC(C)N1C(=O)CC(=O)[N]C1=O: CC(C)N1C(=O)CC(=O)[N-]C1=O | 405